Isomers, calculated (isolated molecules, 298.15 K)

C11H11FO (±0.6 kcal/mol):

isomer,enthalpy above the lowest of these (kcal/mol)
COCC#CCc1ccc(F)cc1,34.0
COCCC#Cc1ccc(F)cc1,28.5
OCCC#CCc1ccc(F)cc1,20.8
OCCCC#Cc1ccc(F)cc1,18.4
C=COCC(=C)c1ccc(F)cc1,14.8
C=C(/C=C/F)c1ccc(OC)cc1,14.7
C=C(F)/C=C/c1ccc(OC)cc1,8.6
O=C=C(CF)CCc1ccccc1,0.0

C7H12O3 (±0.2 kcal/mol):

isomer,enthalpy above the lowest of these (kcal/mol)
CC(=O)O/C=C/CCCO,2.1
CC(=O)O/C=C\CCCO,0.0

C11H14ClN5S (±0.3 kcal/mol):

isomer,enthalpy above the lowest of these (kcal/mol)
Clc1cnc(/N=N/[C@H]2NS[C@H]3CCCC[C@@H]23)nc1,2.9
Clc1cnc(/N=N/[C@H]2NS[C@@H]3CCCC[C@H]23)nc1,2.6
Clc1cnc(/N=N/[C@H]2NS[C@H]3CCCC[C@H]23)nc1,1.4
Clc1cnc(/N=N/[C@H]2NS[C@@H]3CCCC[C@@H]23)nc1,0.0

C13H26 (±0.2 kcal/mol):

isomer,enthalpy above the lowest of these (kcal/mol)
CC(C)(C)[C@H]1CC[C@@H](C(C)(C)C)C1,0.3
CC(C)(C)[C@H]1CC[C@H](C(C)(C)C)C1,0.0

C6H10N2O2 (±0.2 kcal/mol):

isomer,enthalpy above the lowest of these (kcal/mol)
CC(=O)NC/N=C\CC=O,1.7
CC(=O)NC/N=C/CC=O,0.0

C6H9BO5 (±0.2 kcal/mol):

isomer,enthalpy above the lowest of these (kcal/mol)
CC(=O)COC(=O)/C=C/B(O)O,3.4
CC(=O)COC(=O)/C=C\B(O)O,0.0

C8H11F3O3 (±0.2 kcal/mol):

isomer,enthalpy above the lowest of these (kcal/mol)
O=C1[C@H](CCO)CC[C@@H]1OC(F)(F)F,1.2
O=C1[C@H](CCO)CC[C@H]1OC(F)(F)F,0.0

C10H14N6S2 (±0.3 kcal/mol):

isomer,enthalpy above the lowest of these (kcal/mol)
c1cc(/N=N/[C@H]2CC[C@@H]3SCSC[C@@H]3N2)nnn1,6.6
c1cc(/N=N/[C@H]2CC[C@@H]3SCSC[C@H]3N2)nnn1,0.8
c1cc(/N=N/[C@H]2CC[C@H]3SCSC[C@@H]3N2)nnn1,0.0